# Calculated vibrations of OCc1c(Br)cc(Cl)c2nc(F)ccc12, C10H6BrClFNO (gas phase, harmonic)

Frequencies (harmonic, cm-1): 48, 62, 85, 128, 160, 175, 190, 211, 249, 287, 320, 336, 378, 406, 437, 486, 514, 541, 543, 576, 656, 694, 705, 756, 780, 808, 847, 895, 926, 974, 991, 1031, 1055, 1072, 1160, 1182, 1200, 1237, 1297, 1340, 1341, 1383, 1396, 1415, 1424, 1500, 1524, 1533, 1618, 1620, 1660, 3075, 3121, 3217, 3221, 3232, 3831
Zero-point energy: 88.4 kcal/mol
Entropy at 298.15 K (vibrations below 60 cm^-1 counted as 60): 483.9 J/(mol K)
Rotational constants (GHz): 0.632, 0.268, 0.191